Conformers, calculated (isolated molecules, atoms numbered as in the SMILES, hydrogens last, from a machine-learned potential, ±0.1 kcal/mol)

CC[C@@H](C=O)/C=C/CF:

conformer: shape | ΔE (kcal/mol)
1: C1-C2-C3-C4 173°; C2-C3-C4-O5 3°; C2-C3-C6-C7 126°; C6-C7-C8-F9 -2° | 0.00
2: C1-C2-C3-C4 68°; C2-C3-C4-O5 14°; C2-C3-C6-C7 126°; C6-C7-C8-F9 -122° | 0.08
3: C1-C2-C3-C4 64°; C2-C3-C4-O5 -131°; C2-C3-C6-C7 -7°; C6-C7-C8-F9 122° | 0.52
4: C1-C2-C3-C4 -67°; C2-C3-C4-O5 123°; C2-C3-C6-C7 106°; C6-C7-C8-F9 121° | 0.60
5: C1-C2-C3-C4 64°; C2-C3-C4-O5 -113°; C2-C3-C6-C7 123°; C6-C7-C8-F9 -121° | 0.70

CC[C@@H](C=O)/C=C\CF:

1: C1-C2-C3-C4 65°; C2-C3-C4-O5 -134°; C2-C3-C6-C7 163°; C6-C7-C8-F9 -136° | 0.00
2: C1-C2-C3-C4 70°; C2-C3-C4-O5 13°; C2-C3-C6-C7 140°; C6-C7-C8-F9 -125° | 0.12
3: C1-C2-C3-C4 166°; C2-C3-C4-O5 117°; C2-C3-C6-C7 101°; C6-C7-C8-F9 -115° | 0.14
4: C1-C2-C3-C4 174°; C2-C3-C4-O5 5°; C2-C3-C6-C7 146°; C6-C7-C8-F9 27° | 0.29
5: C1-C2-C3-C4 64°; C2-C3-C4-O5 -125°; C2-C3-C6-C7 160°; C6-C7-C8-F9 149° | 0.77

CS(=O)(=O)[C@@H]1CCN([C@@H](Cl)Nc2cnncn2)C1:

1: C1-S2-C5-C6 63°; C7-N8-C9-Cl10 69°; N8-C9-N11-C12 89°; C9-N11-C12-C13 171° | 0.00
2: C1-S2-C5-C6 61°; C7-N8-C9-Cl10 63°; N8-C9-N11-C12 155°; C9-N11-C12-C13 164° | 0.05
3: C1-S2-C5-C6 60°; C7-N8-C9-Cl10 63°; N8-C9-N11-C12 157°; C9-N11-C12-C13 164° | 0.07
4: C1-S2-C5-C6 175°; C7-N8-C9-Cl10 -65°; N8-C9-N11-C12 152°; C9-N11-C12-C13 165° | 0.85
5: C1-S2-C5-C6 -179°; C7-N8-C9-Cl10 69°; N8-C9-N11-C12 76°; C9-N11-C12-C13 -17° | 1.48